Electron affinities of radicals, computed (gas phase, 298.15 K, ±0.6 kcal/mol):

| radical | anion | electron affinity (kcal/mol) |
| --- | --- | --- |
| CSc1cccc(S(=O)(=O)[N]CF)c1 | CSc1cccc(S(=O)(=O)[N-]CF)c1 | 85.8 |
| CSc1cccc(S(=O)(=O)[N]CN)c1 | CSc1cccc(S(=O)(=O)[N-]CN)c1 | 75.5 |
| CSc1cccc(S(=O)(=O)[N]COC(C)=O)c1 | CSc1cccc(S(=O)(=O)[N-]COC(C)=O)c1 | 88.3 |
| [CH2]C(=O)OCNS(=O)(=O)c1cccc(SC)c1 | [CH2-]C(=O)OCNS(=O)(=O)c1cccc(SC)c1 | 60.7 |
| CSc1cccc(S(=O)(=O)[N]CS)c1 | CSc1cccc(S(=O)(=O)[N-]CS)c1 | 82.4 |
| CSc1cccc(S(=O)(=O)NC[S])c1 | CSc1cccc(S(=O)(=O)NC[S-])c1 | 71.7 |
| Cc1cccc(S(=O)(=O)[N]CC#N)c1 | Cc1cccc(S(=O)(=O)[N-]CC#N)c1 | 84.9 |
| Cc1cccc(S(=O)(=O)N[CH]C#N)c1 | Cc1cccc(S(=O)(=O)N[CH-]C#N)c1 | 48.5 |
| Cc1cccc(S(=O)(=O)[N]CC2CC2)c1 | Cc1cccc(S(=O)(=O)[N-]CC2CC2)c1 | 72.0 |
| Cc1cccc(S(=O)(=O)[N]CCN)c1 | Cc1cccc(S(=O)(=O)[N-]CCN)c1 | 75.3 |